Torsional energies, computed (gas phase, the rest relaxed at each angle, atoms numbered as in the SMILES, hydrogens last, from a machine-learned potential, ±0.004 eV):

O=[N+]([O-])c1ccc(C2CCC2)cc1:

| O1-N2-C4-C5 angle (degrees) | relative energy (eV) |
| --- | --- |
| 0 | 0.000 |
| 15 | 0.010 |
| 30 | 0.040 |
| 45 | 0.095 |
| 60 | 0.163 |
| 75 | 0.224 |
| 90 | 0.249 |
| 105 | 0.224 |
| 120 | 0.163 |
| 135 | 0.094 |
| 150 | 0.041 |
| 165 | 0.010 |
| 180 | 0.000 |
| 195 | 0.010 |
| 210 | 0.041 |
| 225 | 0.094 |
| 240 | 0.163 |
| 255 | 0.224 |
| 270 | 0.249 |
| 285 | 0.224 |
| 300 | 0.163 |
| 315 | 0.095 |
| 330 | 0.040 |
| 345 | 0.010 |

C#CC/C=C/C#N:

| C2-C3-C4-C5 angle (degrees) | relative energy (eV) |
| --- | --- |
| 0 | 0.000 |
| 15 | 0.015 |
| 30 | 0.055 |
| 45 | 0.105 |
| 60 | 0.139 |
| 75 | 0.134 |
| 90 | 0.103 |
| 105 | 0.072 |
| 120 | 0.056 |
| 135 | 0.061 |
| 150 | 0.083 |
| 165 | 0.111 |
| 180 | 0.126 |
| 195 | 0.111 |
| 210 | 0.083 |
| 225 | 0.061 |
| 240 | 0.056 |
| 255 | 0.072 |
| 270 | 0.103 |
| 285 | 0.134 |
| 300 | 0.139 |
| 315 | 0.105 |
| 330 | 0.055 |
| 345 | 0.015 |